One bond to hydrogen stretched or pressed, calculated positions (Å) and forces (eV/Å, ±0.009). Atoms in the order of the SMILES, hydrogens last

molecule                   bond    relaxed length (Å)  length (Å)  force on H, away from its neighbour (eV/Å)  energy above the relaxed shape (eV)
CC[C@H](O)COOC             C3–H14  1.097               0.965       6.151                                       0.354
CC(C)/C=N\C(=O)CN(C)C      C2–H15  1.089               1.002       3.699                                       0.148
COc1ccc(C/N=C/CN)cc1       C4–H17  1.078               1.187       -2.838                                      0.170
CS(=O)(=O)C/C(O)=C\[SiH3]  C8–H16  1.084               0.954       6.598                                       0.379

CC[C@H](O)COOC:

atom  x (Å)   y (Å)   z (Å)   Fx (eV/Å)  Fy (eV/Å)  Fz (eV/Å)
C1    0.376   3.024   0.574   -0.010     -0.011     -0.007
C2    -0.349  1.934   -0.202  -0.031     0.033      -0.107
C3    0.312   0.580   -0.051  -0.356     1.414      -5.623
O4    1.627   0.671   -0.569  0.179      0.008      -0.102
C5    -0.457  -0.491  -0.799  -0.054     0.065      -0.152
O6    0.233   -1.732  -0.796  0.009      -0.029     0.001
O7    0.175   -2.221  0.576   0.016      0.047      0.010
C8    -0.436  -3.490  0.480   0.002      -0.032     -0.035
H9    0.399   2.790   1.638   -0.001     0.006      0.012
H10   1.402   3.117   0.229   0.011      0.002      -0.001
H11   -0.119  3.986   0.450   0.004      -0.009     0.006
H12   -1.384  1.854   0.139   0.002      0.003      -0.004
H13   -0.375  2.185   -1.265  -0.014     0.018      0.004
H14   0.343   0.341   0.883   0.260      -1.517     5.956
H15   1.976   -0.225  -0.603  -0.002     0.015      -0.002
H16   -1.463  -0.621  -0.394  0.008      -0.009     0.000
H17   -0.513  -0.233  -1.858  -0.010     -0.018     0.011
H18   0.149   -4.153  -0.158  -0.010     0.010      0.014
H19   -1.453  -3.409  0.098   -0.002     0.007      0.000
H20   -0.449  -3.872  1.498   0.002      -0.003     0.019

CC(C)/C=N\C(=O)CN(C)C:

atom  x (Å)   y (Å)   z (Å)   Fx (eV/Å)  Fy (eV/Å)  Fz (eV/Å)
C1    2.263   -2.270  -0.364  -0.006     -0.052     -0.014
C2    1.019   -1.385  -0.431  -0.823     -3.216     -1.022
C3    0.463   -1.315  -1.851  -0.022     -0.040     -0.040
C4    -0.031  -1.947  0.482   0.000      -0.118     -0.072
N5    -0.577  -1.396  1.485   -0.003     0.038      0.026
C6    -0.233  -0.112  1.917   0.001      -0.013     0.017
O7    0.739   0.113   2.603   0.007      -0.001     -0.012
C8    -1.237  0.953   1.520   -0.027     0.026      -0.013
N9    -0.956  1.375   0.153   0.015      0.008      0.003
C10   -2.112  2.031   -0.433  -0.029     -0.027     0.042
C11   0.195   2.266   0.118   -0.005     -0.009     0.022
H12   2.682   -2.284  0.642   -0.007     0.004      -0.011
H13   2.023   -3.294  -0.651  0.013      -0.008     -0.001
H14   3.023   -1.900  -1.051  -0.006     -0.001     0.008
H15   1.253   -0.461  -0.121  0.862      3.414      1.133
H16   0.157   -2.304  -2.195  -0.005     -0.008     -0.013
H17   -0.395  -0.648  -1.894  0.002      0.004      0.001
H18   1.227   -0.946  -2.536  0.003      0.000      0.004
H19   -0.358  -2.962  0.247   -0.012     -0.003     0.010
H20   -1.174  1.783   2.237   -0.002     -0.012     -0.006
H21   -2.237  0.523   1.554   0.018      0.004      0.004
H22   -2.957  1.345   -0.451  0.016      0.007      0.001
H23   -1.881  2.322   -1.455  0.011      0.011      -0.039
H24   -2.406  2.934   0.123   0.004      0.003      0.003
H25   -0.009  3.215   0.638   0.005      -0.018     -0.011
H26   0.451   2.485   -0.917  0.002      0.004      -0.007
H27   1.050   1.798   0.602   -0.010     0.004      -0.009

COc1ccc(C/N=C/CN)cc1:

atom  x (Å)   y (Å)   z (Å)   Fx (eV/Å)  Fy (eV/Å)  Fz (eV/Å)
C1    -1.712  4.530   -0.608  -0.034     0.031      0.004
O2    -1.101  3.829   0.456   0.009      -0.023     0.008
C3    -0.479  2.660   0.142   -0.079     0.115      -0.109
C4    -0.417  2.119   -1.136  -1.088     1.155      -2.024
C5    0.251   0.908   -1.334  -0.048     0.035      -0.094
C6    0.859   0.235   -0.286  -0.017     0.040      0.035
C7    1.572   -1.072  -0.506  -0.008     -0.012     -0.013
N8    0.982   -2.118  0.320   0.007      -0.002     -0.005
C9    0.498   -3.124  -0.278  -0.012     -0.011     0.024
C10   -0.156  -4.256  0.468   -0.009     0.015      0.005
N11   -0.219  -4.129  1.910   0.000      0.016      -0.004
C12   0.784   0.795   0.994   -0.003     0.004      -0.025
C13   0.126   1.990   1.210   0.012      -0.043     -0.026
H14   -2.147  5.421   -0.169  0.010      -0.013     0.004
H15   -2.498  3.933   -1.075  0.009      0.017      0.014
H16   -0.979  4.816   -1.364  -0.006     0.009      -0.001
H17   -0.925  2.663   -2.061  1.223      -1.316     2.197
H18   0.290   0.490   -2.332  0.007      -0.006     0.006
H19   1.549   -1.330  -1.572  0.000      0.002      0.002
H20   2.617   -0.975  -0.207  0.006      0.003      0.005
H21   0.529   -3.215  -1.371  0.002      0.001      -0.014
H22   0.368   -5.180  0.211   0.005      -0.008     -0.004
H23   -1.170  -4.376  0.076   0.011      0.001      -0.002
H24   -0.692  -3.263  2.139   0.004      -0.012     -0.001
H25   0.720   -4.006  2.268   -0.001     -0.002     -0.003
H26   1.240   0.275   1.826   0.007      -0.008     0.014
H27   0.064   2.427   2.196   -0.005     0.014      0.008

CS(=O)(=O)C/C(O)=C\[SiH3]:

atom  x (Å)   y (Å)   z (Å)   Fx (eV/Å)  Fy (eV/Å)  Fz (eV/Å)
C1    -0.762  0.182   -2.047  0.009      -0.021     -0.013
S2    -0.705  -1.394  -1.259  -0.051     0.009      0.023
O3    0.403   -2.133  -1.813  0.019      -0.009     -0.008
O4    -2.015  -1.967  -1.271  0.021      0.009      -0.007
C5    -0.270  -1.020  0.427   -0.003     -0.023     -0.007
C6    1.064   -0.342  0.562   -0.180     -0.018     0.004
O7    2.122   -1.023  0.062   0.011      0.009      -0.009
C8    1.239   0.836   1.178   -6.009     -2.111     -0.295
Si9   -0.088  1.866   1.949   -0.054     -0.051     -0.029
H10   -1.524  0.790   -1.568  0.000      -0.001     0.005
H11   0.218   0.647   -1.984  -0.009     0.007      0.008
H12   -1.028  -0.018  -3.082  0.005      0.004      0.000
H13   -0.261  -2.002  0.906   -0.001     -0.005     -0.011
H14   -1.083  -0.431  0.846   0.009      0.005      -0.002
H15   1.810   -1.661  -0.600  0.005      0.013      0.021
H16   2.142   1.142   1.219   6.226      2.165      0.305
H17   0.441   3.218   2.198   0.010      0.006      -0.003
H18   -1.258  1.972   1.047   -0.002     0.004      0.013
H19   -0.573  1.298   3.224   -0.004     0.009      0.009